Reaction thermochemistry (computed, gas phase, 298.15 K, ±0.7 kcal/mol):

reaction,reaction enthalpy (kcal/mol),Gibbs energy of reaction (kcal/mol)
CCC1COC(OC)C1 + ClCl → COC1CC(C(C)Cl)CO1 + Cl,-32.0,-31.1
CCC1COC(OC)C1 + C → CC + COC1CC(C)CO1,2.7,1.9
CCC1COC(OC)C1 + ClCl → CCC1CC(OC)OC1Cl + Cl,-34.3,-33.2
CCC1COC(OP(=O)(OC)OC)C1 + O → CCC1COC(OP(=O)(O)OC)C1 + CO,1.5,0.8
CCC1COC(OP(=O)(OC)OC)C1 + ClCl → COP(=O)(OC)OC1CC(C(C)Cl)CO1 + Cl,-30.8,-30.2
CCC1COC(OP(=O)(OC)OC)C1 + C → CC + COP(=O)(OC)OC1CC(C)CO1,2.8,1.3
CCC1COC(OP(=O)(OC)OC)C1 + O → CCC1COC(O)C1 + COP(=O)(O)OC,1.1,-1.6
CCC1COC(OS(=O)(=O)O)C1 + ClCl → CCC1COC(Cl)(OS(=O)(=O)O)C1 + Cl,-26.3,-25.2
CCC1COC(OS(=O)(=O)O)C1 + C → CC + CC1COC(OS(=O)(=O)O)C1,2.7,1.8
CCC1COC(OS(=O)(=O)O)C1 + O → CCC1COC(O)C1 + O=S(=O)(O)O,6.5,4.4
CCC1COC(OS(=O)(=O)O)C1 + ClCl → O=S(=O)(O)OC1CC(CCCl)CO1 + Cl,-27.8,-26.7
CCC1COC(S(C)(=O)=O)C1 + ClCl → CCC1COC(S(=O)(=O)CCl)C1 + Cl,-22.6,-22.2
CCC1COC(S(C)(=O)=O)C1 + ClCl → CCC1COC(Cl)(S(C)(=O)=O)C1 + Cl,-29.8,-29.4
CCC1COC(S(C)(=O)=O)C1 + C → CC + CC1COC(S(C)(=O)=O)C1,2.7,1.8
CCC1COC(c2ccccc2)C1 + O[N+](=O)[O-] → CCC1COC(c2cccc([N+](=O)[O-])c2)C1 + O,-31.2,-29.7
CCC1COC(c2ccccc2)C1 + O[N+](=O)[O-] → CCC1COC(c2ccccc2[N+](=O)[O-])C1 + O,-28.8,-26.7
CCC1COC(c2ccccc2)C1 + ClCl → CCC1CC(c2ccccc2)OC1Cl + Cl,-35.7,-34.4
CCC1COC(c2ccccc2)C1 + ClCl → CCC1(Cl)COC(c2ccccc2)C1 + Cl,-32.6,-31.6
CN(C)C1CC(Br)CO1 → CN(C)C1CC=CO1 + Br,12.1,1.4
CN(C)C1CC(Br)CO1 + Cl → CN(C)C1CC(Cl)CO1 + Br,2.0,1.9
CN(C)C1CC(Br)CO1 + ClCl → CN(C)C1CC(Br)C(Cl)O1 + Cl,-35.2,-34.6
CN(C)C1CC(Br)CO1 + ClCl → CN(C)C1CC(Cl)(Br)CO1 + Cl,-27.1,-26.4